**Geometry and vibrations of COC(=O)C/N=C/C(C)(C)C, C8H15NO2 (computed, gas phase, Å, at the energy minimum)**

26
COC(=O)C/N=C/C(C)(C)C
H 2.10 -1.41 -1.23
C 0.44 0.54 0.53
C 1.28 -1.33 -0.52
C -0.52 2.49 -0.72
C -1.52 1.70 1.44
C 0.72 2.80 1.44
H -1.00 3.46 -0.60
H -1.32 1.26 2.42
N 0.70 -0.01 -0.58
H 1.65 2.97 0.90
H 0.67 0.05 1.49
O -0.94 -2.28 -0.62
H 1.67 -1.58 0.48
H 0.96 2.38 2.41
H 0.52 -5.35 -2.04
H -0.59 -4.86 -0.73
C 0.24 -2.38 -0.85
H -1.17 1.83 -1.29
C -0.09 -4.55 -1.65
O 0.82 -3.47 -1.38
C -0.22 1.89 0.65
H -2.20 1.05 0.90
H 0.25 3.77 1.60
H 0.40 2.62 -1.29
H -2.00 2.66 1.60
H -0.84 -4.23 -2.37

Frequencies (harmonic, cm-1): 19, 31, 59, 94, 146, 167, 204, 216, 238, 270, 275, 285, 338, 341, 357, 429, 444, 471, 576, 620, 733, 796, 900, 938, 953, 960, 966, 980, 1014, 1042, 1056, 1070, 1102, 1186, 1214, 1230, 1247, 1251, 1262, 1325, 1383, 1397, 1400, 1404, 1432, 1479, 1482, 1483, 1489, 1492, 1496, 1504, 1509, 1512, 1525, 1731, 1808, 2972, 2979, 3026, 3028, 3040, 3067, 3101, 3104, 3111, 3114, 3118, 3118, 3131, 3149, 3182
Zero-point energy: 590 kJ/mol
Entropy at 298.15 K (vibrations below 60 cm^-1 counted as 60): 474.7 J/(mol K)
Rotational constants (GHz): 2.851, 0.441, 0.422